**Proton affinities (calculated, gas phase, 298.15 K, machine-learned potential, ±0.5 kcal/mol)**

CC(=O)Oc1nc2ccc(O)cc2[nH]1:

ion formed	atom	proton affinity (kcal/mol)
CC(=O)Oc1[nH]c2cc(O)ccc2[nH+]1	N	229.9
CC(=O)Oc1nc2ccc([OH2+])cc2[nH]1	O	183.3

O=C(O)CC1=NCCO1:

ion formed	atom	proton affinity (kcal/mol)
O=C(O)CC1=[NH+]CCO1	N	225.9

C=Cc1cccc(C(=O)CBr)c1:

ion formed	atom	proton affinity (kcal/mol)
C=Cc1cccc(C(=[OH+])CBr)c1	O	205.0